Acidities of COC(=O)C(=O)C(=O)C(C)=O, calculated (gas phase, 298.15 K, ±2 kJ/mol):

ion formed: atom; deprotonation enthalpy (kJ/mol)
[CH2-]C(=O)C(=O)C(=O)C(=O)OC: C; 1420.2